Bonds broken and formed, computed (isolated molecules, 298.15 K, bond dissociation enthalpies in kcal/mol, ±0.4 kcal/mol)

CBCN + hydrogen ([H][H]) -> BCN + methane (C): ΔH -0.1 kcal/mol
  broken: B-C in CBCN 104.8, H-H in hydrogen ([H][H]) 104.1
  formed: B-H in BCN 104.3, C-H in methane (C) 104.7

CBOC(C)=O + hydrogen sulfide (S) -> CBS + acetic acid (CC(=O)O): ΔH 6.0 kcal/mol
  broken: B-O in CBOC(C)=O 136.2, S-H in hydrogen sulfide (S) 90.9
  formed: B-S in CBS 111.8, O-H in acetic acid (CC(=O)O) 109.3

CBOc1ccccc1 + chlorine (ClCl) -> hydrogen chloride (Cl) + CBOc1ccccc1Cl: ΔH -28.2 kcal/mol
  broken: H-C in CBOc1ccccc1 113.9, Cl-Cl in chlorine (ClCl) 57.8
  formed: H-Cl in hydrogen chloride (Cl) 103.0, C-Cl in CBOc1ccccc1Cl 96.9

CBS + chloromethane (CCl) -> methane (C) + SBCCl: ΔH -2.9 kcal/mol
  broken: H-C in CBS 95.5, C-Cl in chloromethane (CCl) 83.6
  formed: H-C in methane (C) 104.7, C-Cl in SBCCl 77.3